# Tautomeric equilibria (calculated, isolated molecules, 298.15 K, from a machine-learned potential, ±0.5 kcal/mol)

tautomer A: tautomer B; ΔH (A to B) (kcal/mol); ΔG (A to B) (kcal/mol); B at equilibrium (%)
NC(=O)C1CCNC(=O)C1: N=C(O)C1CCNC(=O)C1; 12.1; 12.0; <1
NC(=O)C1CCNC(=O)C1: NC(O)=C1CCN=C(O)C1; 33.0; 32.9; <1
NC(=O)C1CCNC(=O)C1: NC(=O)C1CCN=C(O)C1; 9.4; 8.8; <1
NC(=O)C1CCNC(=O)C1: NC(O)=C1C=C(O)NCC1; 40.2; 40.0; <1
NC(=O)N1CCC(Br)CC1=O: N=C(O)N1CCC(Br)C=C1O; 35.8; 35.6; <1
NC(=O)N1CCC(Br)CC1=O: N=C(O)N1CCC(Br)CC1=O; 15.7; 15.9; <1
NC(=O)N1CCC(Br)CC1=O: NC(=O)N1CCC(Br)C=C1O; 17.2; 17.5; <1
NC(=O)N1CCC(C(F)(F)F)CC1=O: N=C(O)N1CCC(C(F)(F)F)C=C1O; 35.8; 36.1; <1
NC(=O)N1CCC(C(F)(F)F)CC1=O: N=C(O)N1CCC(C(F)(F)F)CC1=O; 13.7; 14.2; <1
NC(=O)N1CCC(C(F)(F)F)CC1=O: NC(=O)N1CCC(C(F)(F)F)C=C1O; 19.7; 20.3; <1